Enthalpies of isomers, calculated (isolated molecules, 298.15 K, ±2 kJ/mol)

C7H10ClN

isomer: relative enthalpy (kJ/mol)
CC(C)c1[nH]ccc1Cl: 0
CC(C)c1ccc(Cl)[nH]1: 4
C#CN1CCC(Cl)CC1: 178
C#CC1CCN(Cl)CC1: 249

C7H11NO5S

CC(=O)NC(=O)/C=C/[C@@H](O)S(C)(=O)=O: 0
CC(=O)NCC(=O)C(=O)CS(C)(=O)=O: 9

C4H8ClNO

N[C@@H]1C[C@H](Cl)CO1: 0
N[C@@H]1CO[C@H](Cl)C1: 10
Cl[C@@H]1CNCOC1: 22
ON1CC[C@@H](Cl)C1: 139
ClCCO[C@@H]1CN1: 140

C8H6F2N4

Nc1ccnc2ncnc(C(F)F)c12: 0
Cc1ncc2c(C(F)F)cnnc2n1: 116
C=Cn1nnc2cc(C(F)F)cnc21: 156